**Bond dissociation enthalpies, calculated (gas phase, 298.15 K, ±0.6 kcal/mol)**

**C=CCOC(c1nnsc1OCC)C1CCCCN1**

bond,radicals formed,bond dissociation enthalpy (kcal/mol)
C-O,C=CCOC(c1nnsc1[O])C1CCCCN1 + [CH2]C (ethyl radical),60.4
C-O,[CH2]C=C (allyl radical) + CCOc1snnc1C([O])C1CCCCN1,71.6
C-C,C=CCO[CH]c1nnsc1OCC + [CH]1CCCCN1,73.0
C-O,C=CC[O] + CCOc1snnc1[CH]C1CCCCN1,75.9
C-H,C=C[CH]OC(c1nnsc1OCC)C1CCCCN1 + [H] (hydrogen atom),80.5
C-C,[CH2]Oc1snnc1C(OCC=C)C1CCCCN1 + [CH3] (methyl radical),90.3
C-H,C=CCO[C](c1nnsc1OCC)C1CCCCN1 + [H] (hydrogen atom),90.5
C-H,C=CCOC(c1nnsc1OCC)C1CCC[CH]N1 + [H] (hydrogen atom),91.6
C-H,C=CCOC([C]1CCCCN1)c1nnsc1OCC + [H] (hydrogen atom),93.0
N-H,C=CCOC(c1nnsc1OCC)C1CCCC[N]1 + [H] (hydrogen atom),94.8
C-C,[CH]=C (vinyl radical) + [CH2]OC(c1nnsc1OCC)C1CCCCN1,96.3
C-H,C=CCOC(c1nnsc1O[CH]C)C1CCCCN1 + [H] (hydrogen atom),96.8
C-H,C=CCOC(c1nnsc1OCC)C1C[CH]CCN1 + [H] (hydrogen atom),98.8
C-O,C=CCOC(c1[c]snn1)C1CCCCN1 + CC[O],99.6
C-H,C=CCOC(c1nnsc1OCC)C1CC[CH]CN1 + [H] (hydrogen atom),99.7
C-H,C=CCOC(c1nnsc1OCC)C1[CH]CCCN1 + [H] (hydrogen atom),100.1
C-H,[CH2]COc1snnc1C(OCC=C)C1CCCCN1 + [H] (hydrogen atom),102.2
C-C,C=CCO[CH]C1CCCCN1 + CCOc1[c]nns1,104.2
C-H,C=[C]COC(c1nnsc1OCC)C1CCCCN1 + [H] (hydrogen atom),108.2
C-H,[CH]=CCOC(c1nnsc1OCC)C1CCCCN1 + [H] (hydrogen atom),111.8

**O=C1CCC(O)CC1Cc1ccccc1**

bond,radicals formed,bond dissociation enthalpy (kcal/mol)
C-C,O=C1[CH]CC(O)CC1 + [CH2]c1ccccc1 (benzyl radical),70.6
C-H,O=C1CCC(O)C[C]1Cc1ccccc1 + [H] (hydrogen atom),88.1
C-H,O=C1CCC(O)CC1[CH]c1ccccc1 + [H] (hydrogen atom),89.6
C-H,O=C1[CH]CC(O)CC1Cc1ccccc1 + [H] (hydrogen atom),92.2
C-H,O=C1CC[C](O)CC1Cc1ccccc1 + [H] (hydrogen atom),94.8
C-O,O=C1CC[CH]CC1Cc1ccccc1 + [OH] (hydroxyl radical),96.2
C-H,O=C1CCC(O)[CH]C1Cc1ccccc1 + [H] (hydrogen atom),99.4
C-H,O=C1C[CH]C(O)CC1Cc1ccccc1 + [H] (hydrogen atom),99.7
C-C,[CH2]C1CC(O)CCC1=O + [c]1ccccc1 (phenyl radical),103.8
O-H,[O]C1CCC(=O)C(Cc2ccccc2)C1 + [H] (hydrogen atom),106.8
C-H,O=C1CCC(O)CC1Cc1[c]cccc1 + [H] (hydrogen atom),112.3
C-H,O=C1CCC(O)CC1Cc1c[c]ccc1 + [H] (hydrogen atom),112.5
C-H,O=C1CCC(O)CC1Cc1cc[c]cc1 + [H] (hydrogen atom),112.9

**CC(=O)Oc1cccc(C(=O)OCS(C)(=O)=O)c1**

bond,radicals formed,bond dissociation enthalpy (kcal/mol)
C-S,[CH2]OC(=O)c1cccc(OC(C)=O)c1 + C[S](=O)=O,67.0
C-S,CC(=O)Oc1cccc(C(=O)OC[S](=O)=O)c1 + [CH3] (methyl radical),72.0
C-O,C[C]=O (acetyl radical) + CS(=O)(=O)COC(=O)c1cccc([O])c1,78.2
C-O,CC(=O)Oc1cccc(C([O])=O)c1 + [CH2]S(C)(=O)=O,88.0
C-C,[CH3] (methyl radical) + CS(=O)(=O)COC(=O)c1cccc(O[C]=O)c1,94.2
C-H,[CH2]C(=O)Oc1cccc(C(=O)OCS(C)(=O)=O)c1 + [H] (hydrogen atom),98.5
C-H,CC(=O)Oc1cccc(C(=O)O[CH]S(C)(=O)=O)c1 + [H] (hydrogen atom),98.9
C-O,CC([O])=O + CS(=O)(=O)COC(=O)c1c[c]ccc1,100.1
C-O,CC(=O)Oc1cccc([C]=O)c1 + CS(=O)(=O)C[O],100.5
C-H,[CH2]S(=O)(=O)COC(=O)c1cccc(OC(C)=O)c1 + [H] (hydrogen atom),104.4
C-C,CC(=O)Oc1c[c]ccc1 + CS(=O)(=O)CO[C]=O,109.5
C-H,CC(=O)Oc1c[c]cc(C(=O)OCS(C)(=O)=O)c1 + [H] (hydrogen atom),113.5
C-H,CC(=O)Oc1[c]c(C(=O)OCS(C)(=O)=O)ccc1 + [H] (hydrogen atom),113.6
C-H,CC(=O)Oc1cc[c]c(C(=O)OCS(C)(=O)=O)c1 + [H] (hydrogen atom),114.9
C-H,CC(=O)Oc1[c]ccc(C(=O)OCS(C)(=O)=O)c1 + [H] (hydrogen atom),115.0

**CCCC(=S)OCc1ccc(C(F)(F)F)cc1**

bond,radicals formed,bond dissociation enthalpy (kcal/mol)
C-O,CCCC([O])=S + [CH2]c1ccc(C(F)(F)F)cc1,51.2
C-C,[CH2]C (ethyl radical) + [CH2]C(=S)OCc1ccc(C(F)(F)F)cc1,78.8
C-H,CCCC(=S)O[CH]c1ccc(C(F)(F)F)cc1 + [H] (hydrogen atom),86.2
C-H,CC[CH]C(=S)OCc1ccc(C(F)(F)F)cc1 + [H] (hydrogen atom),87.7
C-C,[CH2]CC + FC(F)(F)c1ccc(CO[C]=S)cc1,90.2
C-C,[CH3] (methyl radical) + [CH2]CC(=S)OCc1ccc(C(F)(F)F)cc1,90.8
C-O,CCC[C]=S + [O]Cc1ccc(C(F)(F)F)cc1,95.5
C-H,C[CH]CC(=S)OCc1ccc(C(F)(F)F)cc1 + [H] (hydrogen atom),99.2
C-H,[CH2]CCC(=S)OCc1ccc(C(F)(F)F)cc1 + [H] (hydrogen atom),101.8
C-C,[CH2]OC(=S)CCC + FC(F)(F)c1cc[c]cc1,102.2
C-C,CCCC(=S)OCc1cc[c]cc1 + F[C](F)F,110.4
C-H,CCCC(=S)OCc1[c]cc(C(F)(F)F)cc1 + [H] (hydrogen atom),113.6
C-H,CCCC(=S)OCc1c[c]c(C(F)(F)F)cc1 + [H] (hydrogen atom),114.3
C-F,CCCC(=S)OCc1ccc([C](F)F)cc1 + [F] (fluorine atom),118.8

**C=Cc1ccc(S(C)(=O)=O)nc1**

bond,radicals formed,bond dissociation enthalpy (kcal/mol)
C-S,C=Cc1ccc([S](=O)=O)nc1 + [CH3] (methyl radical),73.0
C-S,C=Cc1cc[c]nc1 + C[S](=O)=O,77.0
C-H,C=[C]c1ccc(S(C)(=O)=O)nc1 + [H] (hydrogen atom),102.9
C-H,[CH2]S(=O)(=O)c1ccc(C=C)cn1 + [H] (hydrogen atom),104.7
C-H,C=Cc1[c]nc(S(C)(=O)=O)cc1 + [H] (hydrogen atom),107.5
C-H,[CH]=Cc1ccc(S(C)(=O)=O)nc1 + [H] (hydrogen atom),111.1
C-H,C=Cc1[c]cc(S(C)(=O)=O)nc1 + [H] (hydrogen atom),112.0
C-H,C=Cc1c[c]c(S(C)(=O)=O)nc1 + [H] (hydrogen atom),115.7
C-C,[CH]=C (vinyl radical) + CS(=O)(=O)c1cc[c]cn1,117.2

**C=C(C)C(=O)CC=O**

bond,radicals formed,bond dissociation enthalpy (kcal/mol)
C-C,C=C(C)[C]=O + [CH2]C=O,75.2
C-C,[CH2]C(=O)C(=C)C + [CH]=O (formyl radical),76.8
C-H,C=C(C)C(=O)C[C]=O + [H] (hydrogen atom),89.7
C-H,C=C(C)C(=O)[CH]C=O + [H] (hydrogen atom),90.1
C-H,[CH2]C(=C)C(=O)CC=O + [H] (hydrogen atom),90.2
C-C,C=[C]C + O=[C]CC=O,94.6
C-C,C=[C]C(=O)CC=O + [CH3] (methyl radical),100.3
C-H,[CH]=C(C)C(=O)CC=O + [H] (hydrogen atom),111.2

**CC(=O)Oc1ccnc(Br)n1**

bond,radicals formed,bond dissociation enthalpy (kcal/mol)
C-Br,CC(=O)Oc1ccn[c]n1 + [Br] (bromine atom),77.8
C-O,C[C]=O (acetyl radical) + [O]c1ccnc(Br)n1,86.1
C-C,[CH3] (methyl radical) + O=[C]Oc1ccnc(Br)n1,93.2
C-H,[CH2]C(=O)Oc1ccnc(Br)n1 + [H] (hydrogen atom),98.5
C-O,CC([O])=O + Brc1n[c]ccn1,98.6
C-H,CC(=O)Oc1c[c]nc(Br)n1 + [H] (hydrogen atom),108.7
C-H,CC(=O)Oc1[c]cnc(Br)n1 + [H] (hydrogen atom),115.1

**CS(=O)(=O)CNC(=O)c1cccc(CO)c1**

bond,radicals formed,bond dissociation enthalpy (kcal/mol)
C-S,C[S](=O)=O + [CH2]NC(=O)c1cccc(CO)c1,65.8
C-S,[CH3] (methyl radical) + O=C(NC[S](=O)=O)c1cccc(CO)c1,72.1
C-O,[CH2]c1cccc(C(=O)NCS(C)(=O)=O)c1 + [OH] (hydroxyl radical),81.5
C-H,CS(=O)(=O)CNC(=O)c1cccc([CH]O)c1 + [H] (hydrogen atom),82.9
C-H,CS(=O)(=O)[CH]NC(=O)c1cccc(CO)c1 + [H] (hydrogen atom),92.8
C-N,CS(=O)(=O)C[NH] + O=[C]c1cccc(CO)c1,98.0
C-N,[CH2]S(C)(=O)=O + [NH]C(=O)c1cccc(CO)c1,98.2
C-C,CS(=O)(=O)CNC(=O)c1c[c]ccc1 + [CH2]O,99.5
C-C,CS(=O)(=O)CN[C]=O + OCc1c[c]ccc1,103.3
C-H,[CH2]S(=O)(=O)CNC(=O)c1cccc(CO)c1 + [H] (hydrogen atom),104.3
O-H,CS(=O)(=O)CNC(=O)c1cccc(C[O])c1 + [H] (hydrogen atom),105.1
N-H,CS(=O)(=O)C[N]C(=O)c1cccc(CO)c1 + [H] (hydrogen atom),108.9
C-H,CS(=O)(=O)CNC(=O)c1[c]ccc(CO)c1 + [H] (hydrogen atom),111.3
C-H,CS(=O)(=O)CNC(=O)c1[c]c(CO)ccc1 + [H] (hydrogen atom),111.8
C-H,CS(=O)(=O)CNC(=O)c1cc[c]c(CO)c1 + [H] (hydrogen atom),112.9
C-H,CS(=O)(=O)CNC(=O)c1c[c]cc(CO)c1 + [H] (hydrogen atom),113.0